## Isomers, computed (isolated molecules, 298.15 K)

### C9H11NOS2 (±0.6 kcal/mol)

{"isomer": "CSc1cccc(NC(=O)CS)c1", "enthalpy_above_the_lowest_of_these_kcal_per_mol": 0.6}
{"isomer": "C[C@H](c1cncs1)[C@@]12CO[C@@H]1SC2", "enthalpy_above_the_lowest_of_these_kcal_per_mol": 51.3}
{"isomer": "C#C[C@H]1C[C@@H]2CN(C=O)CS[C@@H]2S1", "enthalpy_above_the_lowest_of_these_kcal_per_mol": 47.8}
{"isomer": "CSc1cccc(C(=O)NCS)c1", "enthalpy_above_the_lowest_of_these_kcal_per_mol": 1.3}
{"isomer": "CSCNC(=O)c1cccc(S)c1", "enthalpy_above_the_lowest_of_these_kcal_per_mol": 2.1}
{"isomer": "Cc1ccnc(OC2CSSC2)c1", "enthalpy_above_the_lowest_of_these_kcal_per_mol": 9.9}
{"isomer": "CSCC(=O)Nc1cccc(S)c1", "enthalpy_above_the_lowest_of_these_kcal_per_mol": 0.0}
{"isomer": "CSc1cc2c(cc1SC)OCN2", "enthalpy_above_the_lowest_of_these_kcal_per_mol": 25.4}

### C9H13Cl (±0.2 kcal/mol)

{"isomer": "C#C[C@H]1CCC[C@H](C)[C@H]1Cl", "enthalpy_above_the_lowest_of_these_kcal_per_mol": 0.6}
{"isomer": "C#C[C@H]1CCC[C@@H](C)[C@H]1Cl", "enthalpy_above_the_lowest_of_these_kcal_per_mol": 0.8}
{"isomer": "C#C[C@H]1CCC[C@H](C)[C@@H]1Cl", "enthalpy_above_the_lowest_of_these_kcal_per_mol": 0.0}
{"isomer": "C#C[C@H]1CCC[C@@H](C)[C@@H]1Cl", "enthalpy_above_the_lowest_of_these_kcal_per_mol": 0.5}